Bond lengths and angles (calculated, gas phase, atoms numbered as in the SMILES, hydrogens last)

C[C@H](CN)OC(=O)C[C@@H]1C[C@H]2OCOC[C@@]2([Si](C)(C)CN)O1

bond	length (Å)
C1-C2	1.513
C2-C3	1.515
C3-N4	1.460
C2-O5	1.450
O5-C6	1.340
C6=O7	1.205
C6-C8	1.507
C8-C9	1.518
C9-C10	1.520
C10-C11	1.518
C11-O12	1.422
O12-C13	1.403
C13-O14	1.406
O14-C15	1.424
C15-C16	1.531
C16-Si17	1.901
Si17-C18	1.871
Si17-C19	1.867
Si17-C20	1.877
C20-N21	1.473
C16-O22	1.446
O22-C9	1.427
C16-C11	1.549

angle	value (degrees)
C1-C2-C3	114.1
C1-C2-O5	109.8
C3-C2-O5	105.0
C2-C3-N4	110.9
C2-O5-C6	116.2
O5-C6-O7	124.3
O5-C6-C8	111.7
O7-C6-C8	124.0
C6-C8-C9	108.7
C8-C9-C10	115.6
C8-C9-O22	107.4
C10-C9-O22	104.1
C9-C10-C11	102.0
C10-C11-O12	107.0

C[C@H]1CCCc2ncncc2N1

bond	length (Å)
C1-C2	1.519
C2-C3	1.522
C3-C4	1.522
C4-C5	1.528
C5-C6	1.497
C6:N7	1.336
N7:C8	1.332
C8:N9	1.330
N9:C10	1.332
C10:C11	1.391
C11-N12	1.403
N12-C2	1.472
C11:C6	1.402

angle	value (degrees)
C1-C2-C3	110.2
C1-C2-N12	107.8
C3-C2-N12	112.0
C2-C3-C4	115.5
C3-C4-C5	114.0
C4-C5-C6	114.8
C5-C6-N7	117.3
C5-C6-C11	122.0
N7-C6-C11	120.6
C6-N7-C8	117.6
N7-C8-N9	126.7
C8-N9-C10	115.4
N9-C10-C11	123.3
C10-C11-N12	121.5

CC(C)[C@H]1C[C@H](N)C(=O)O1

bond	length (Å)
C1-C2	1.524
C2-C3	1.525
C2-C4	1.524
C4-C5	1.530
C5-C6	1.519
C6-N7	1.446
C6-C8	1.526
C8=O9	1.197
C8-O10	1.351
O10-C4	1.451

angle	value (degrees)
C1-C2-C3	110.3
C1-C2-C4	110.7
C3-C2-C4	110.1
C2-C4-C5	115.0
C2-C4-O10	110.0
C5-C4-O10	104.4
C4-C5-C6	102.9
C5-C6-N7	114.3
C5-C6-C8	102.0
N7-C6-C8	115.5
C6-C8-O9	127.2
C6-C8-O10	109.8
O9-C8-O10	123.0
C8-O10-C4	110.8